# Geometry of FC(F)(F)O/C=C/C=C/C1CC1, C8H9F3O, calculated (isolated molecules, Å, at the energy minimum)

21
FC(F)(F)O/C=C/C=C/C1CC1
H -1.38 -0.83 1.73
F 4.35 1.77 -0.42
C -2.48 -2.51 -0.70
H 0.80 0.29 2.01
H -3.37 -3.12 -0.65
H -0.32 0.29 -0.91
C 3.79 2.35 0.64
H -3.38 -1.08 -2.15
H 1.90 1.42 -0.63
H -1.55 -3.05 -0.60
C -2.49 -1.30 -1.59
C -0.34 0.05 0.15
C 1.81 1.17 0.42
H -1.57 -1.06 -2.10
F 4.72 2.62 1.52
F 3.26 3.50 0.21
C 0.79 0.50 0.95
H -3.50 -0.85 0.31
C -2.53 -1.12 -0.10
O 2.87 1.56 1.22
C -1.38 -0.62 0.67

Rotational constants (GHz): 3.215, 0.262, 0.257